Geometry, computed (isolated molecules, Å, at the energy minimum)

16
C4H6F3NO2
O -0.439 0.244 -1.171
F -2.234 -2.124 -0.758
N 2.274 0.468 -0.433
C -0.403 -0.310 0.117
C 1.380 1.555 -0.065
F -3.328 -1.857 1.079
H 3.236 0.768 -0.375
O -1.653 -0.550 0.706
H 2.101 0.195 -1.392
C -2.132 -1.797 0.528
H 0.327 -1.088 0.284
H 1.439 2.428 -0.725
F -1.356 -2.720 1.104
C -0.044 1.081 -0.057
H -0.797 1.812 0.213
H 1.628 1.893 0.942
SMILES: NC[C@H]1O[C@@H]1OC(F)(F)F